## Bonds broken and formed (calculated, gas phase, 298.15 K, bond dissociation enthalpies in kJ/mol, from a machine-learned potential, ±2 kJ/mol)

CC(=O)OCC=NCC1CC1 + methane (C) → ethyl acetate (CCOC(C)=O) + C=NCC1CC1: ΔH 24 kJ/mol
  broken: C-C in CC(=O)OCC=NCC1CC1 368, C-H in methane (C) 438
  formed: C-C in ethyl acetate (CCOC(C)=O) 377, C-H in C=NCC1CC1 405